Geometry (computed, isolated molecules, Å, at the energy minimum):

19
C5H9ClN2O2
H -1.2937 -1.3179 0.5629
H -1.0714 -1.2223 2.3152
N 0.4547 0.7637 0.0073
O 1.0562 -2.2422 -0.3393
H 1.4974 2.3899 0.8062
C -1.0340 -0.6613 1.3865
H 0.6826 2.7085 -0.7232
N 0.2869 -2.1488 -1.3020
H -0.4064 -0.9192 -2.8281
C -0.0172 -0.8687 -1.8277
C 0.5937 2.1962 0.2300
H 0.5278 0.6321 2.0526
C 0.1467 0.3439 -1.2327
H 1.0711 -0.8365 1.2236
Cl -2.3113 0.5873 1.4654
O -0.2103 -3.1184 -1.8707
H -0.2662 2.5883 0.7732
H -0.0413 1.1631 -1.9162
C 0.3347 -0.0374 1.2171

Structure: CN(/C=C\[N+](=O)[O-])CCCl

54
C16H30N4O3S
C 1.5470 0.9925 -0.6064
C -2.8077 -1.9745 1.2602
H 4.5663 2.4463 -1.7978
H 5.0175 0.8434 0.7503
H -0.1245 1.5673 2.2699
H -4.8862 -1.7814 0.9876
C -3.1972 -1.2827 -1.9821
H -3.4579 -1.6097 -2.9909
C 0.3200 2.9687 0.1727
C -1.6859 -1.4331 -1.8449
C -1.3907 -1.6257 3.0132
H 1.3869 4.1874 -1.1250
N 0.5773 1.0892 1.7171
O -1.4497 1.3591 -1.5957
C -4.0417 -2.0617 -0.9782
H 5.8491 0.6684 -0.7887
C -1.3819 -1.9438 0.6444
H -5.0767 -2.0340 -1.3214
H -3.9813 -0.4054 0.3921
C 3.8446 -0.1369 -0.7495
C 4.5284 2.3289 -0.7074
H 1.1115 0.5521 -1.5078
H -1.4501 -2.5904 3.5247
H -1.4193 -2.4867 -1.9774
H 3.6699 -0.0881 -1.8291
H -1.1799 -2.9325 0.2198
H 0.1455 -2.4810 1.9157
H -2.6909 -0.2646 2.3082
S -1.2249 0.8035 -0.2876
H -1.0107 -0.8812 3.7115
H -3.7505 -3.1180 -0.9758
O 3.2550 2.7411 -0.2399
H -3.4596 -0.2248 -1.9249
H 4.2581 -1.1272 -0.5525
N -0.5123 -1.7205 1.8153
N 1.0887 3.2271 -1.0340
H -1.2090 -0.8782 -2.6509
C 2.1803 2.3139 -1.0745
C -1.0412 -0.9993 -0.5212
H 0.4274 0.0884 1.8523
H -2.9801 -3.0270 1.5131
C 2.5276 0.0089 0.0196
O -2.1911 1.0816 0.7522
C 4.8836 0.9017 -0.3321
H 0.7654 3.3968 1.0758
C -3.9886 -1.4949 0.4386
H 2.7458 0.3292 1.0372
H -0.7000 3.3370 0.0660
H 5.2491 3.0203 -0.2729
N -2.6944 -1.2560 2.5266
H 2.5677 2.2334 -2.0948
H 2.0403 -0.9665 0.1003
C 0.3919 1.4369 0.3364
H 0.0392 -1.0972 -0.6575

Structure: N[C@@]1(S(=O)(=O)[C@@H]2CCCC[C@@H]3NCN[C@@H]32)CN[C@H]2OCCCC[C@H]21

54
C16H30N4O3S
C -0.1322 -0.7854 -2.5423
H 0.2349 -1.0553 -5.2428
C -1.4593 2.9177 2.9461
N -2.2808 -0.1397 -1.2877
H -2.2096 2.6047 0.9493
H 1.1765 -0.2276 4.6562
H -1.6040 0.3556 5.2894
H 0.7157 -2.4143 2.8256
H -2.8966 1.3422 3.3337
H 1.9568 -0.2300 1.5438
C -0.8696 -0.4538 -1.2296
O -0.7029 2.1272 -1.1740
C -0.7701 1.0575 1.2460
C 0.2294 0.5690 2.3012
N 0.5312 -0.8482 4.1781
C -1.2696 2.4928 1.4876
S -0.1269 1.0172 -0.4571
H -0.4962 3.1975 3.3800
C 2.3557 -2.2059 -4.0159
O 1.3573 -2.5866 -3.0822
H 2.2400 -2.9096 -4.8392
H -2.0499 3.8345 2.9228
H 2.7616 -0.0841 -3.8611
C -0.4871 -0.0227 3.5338
H -0.7583 0.8048 -3.8358
H 0.8985 0.5388 -5.5518
H -2.6389 2.4350 4.6733
H 2.2542 -1.6739 3.2830
C -0.6227 -1.7588 -0.4644
C 2.2646 -0.7736 -4.5469
H 0.8161 1.0636 -3.1165
C 0.8471 -0.2593 -4.8101
H 3.3491 -2.3614 -3.5794
C -1.1239 0.9435 4.5063
H -0.3361 1.5318 4.9897
H 2.8457 -0.7500 -5.4714
H -0.7949 -1.5162 -3.0239
H -1.2581 -0.7049 3.1529
N 0.7033 -2.2270 -0.8374
C 1.2108 -1.4681 3.0510
H -1.6215 0.3737 1.2028
H -0.5768 3.1938 1.0211
H 1.3442 -1.9435 -0.1106
N 1.0700 -0.5645 1.8874
H 0.8429 1.4219 2.6163
H 1.9658 -0.9825 -1.9512
H -2.7894 -0.9291 -1.6653
H -1.3909 -2.4630 -0.8011
C 1.0833 -1.6088 -2.0968
H -2.4429 0.6683 -1.8752
C 0.1705 0.3019 -3.5569
C -2.1258 1.9021 3.8721
H -0.7003 -1.6585 0.6142
O 1.3101 0.9113 -0.4374

Structure: N[C@@]1(S(=O)(=O)[C@@H]2CCCC[C@@H]3NCN[C@H]32)CN[C@H]2OCCCC[C@@H]21

54
C16H30N4O3S
C 0.1275 -1.2263 1.4984
H 4.3217 1.6078 -3.0783
H -1.5163 -1.7842 3.6682
C -2.4829 -3.1970 2.3679
C -3.0015 0.4140 2.5732
H 3.6315 3.7847 -2.0949
C -1.1109 0.8857 -1.1940
C 1.7976 3.9807 -3.1731
H -3.2763 -3.5340 3.0387
C 2.6204 1.2504 -1.8245
O 2.0599 -1.2760 -0.2475
N -3.3199 -0.9682 2.9803
C 1.1214 1.0175 -1.9784
H 1.4106 3.7688 -4.1777
H -0.1223 1.7046 0.9828
H -1.0110 0.6224 2.8605
C -0.1350 -3.8320 1.5429
H 2.8164 1.8711 -0.9494
H 0.9952 2.4460 0.0438
O -0.2019 -1.8778 -1.0540
H -1.7351 2.3147 -2.5812
N -1.6233 0.4241 2.0752
C 3.2012 3.4249 -3.0326
C 0.3254 0.6906 -0.6952
C -1.3217 -4.1794 2.4357
H 3.0833 0.2882 -1.6244
H 0.9634 0.1820 -2.6683
C -1.3671 -0.9685 1.6760
H 1.8040 5.0617 -3.0400
H -1.8876 -1.1515 0.7285
H 3.8073 3.8392 -3.8426
H -0.4589 -3.7215 0.5070
N -0.9757 2.1261 -1.9483
H 0.2941 2.1605 -3.6439
C 0.6415 -2.5882 1.9898
H 0.6582 -2.5501 3.0820
H -1.4102 0.0283 -1.8009
H 0.5581 -4.6743 1.5599
H 2.8230 1.5129 -3.9697
O 0.8886 3.4750 -2.2079
C 0.3265 2.2146 -2.5492
S 0.6410 -1.0476 -0.2277
H -4.0567 -1.3278 2.3873
H -0.9770 -4.2515 3.4720
H -3.6858 0.7397 1.7883
C -2.1145 -1.7759 2.7493
H 1.6802 -2.6672 1.6714
H 0.7028 -0.4466 2.0022
H -1.8055 1.0093 -0.3644
H -3.0826 1.1075 3.4087
H -2.8997 -3.1876 1.3545
H -1.6919 -5.1694 2.1644
N 0.6988 1.5484 0.4082
C 3.2718 1.9013 -3.0492

Structure: N[C@@]1(S(=O)(=O)[C@@H]2CCCC[C@@H]3NCN[C@H]32)CN[C@H]2OCCCC[C@H]21

24
C8H14NP
H 0.7408 3.5203 3.3119
H 1.4023 -3.1496 -0.8823
C -0.3418 1.8620 2.6236
N 0.5207 1.7634 1.5165
C -0.0889 2.8532 3.4898
H -1.2646 -0.2618 -3.3951
C 1.0830 -0.1797 -1.4788
H -0.7028 3.0013 4.3657
C -1.4790 0.9009 2.8104
H -2.0177 1.1373 3.7240
H -0.5056 0.1288 0.7097
H -1.1213 -0.1275 2.8771
H 0.1433 -1.1685 -3.9850
H 0.2730 -3.7797 -2.0832
H -1.3764 -2.0090 -3.6186
C -0.7155 -1.1983 -3.3127
P -0.2067 -1.4610 -1.5659
C 0.3127 0.8449 0.6437
C 0.8852 -2.9197 -1.8123
H 2.0026 1.4667 -0.5290
H -2.1803 0.9483 1.9760
H 1.6222 -2.7482 -2.5982
H 1.8128 -0.1608 -2.2858
C 1.2021 0.7368 -0.5016

Structure: C=C(C)/N=C/C=C\P(C)C